Computed enthalpies of isomers (gas phase, 298.15 K)

**C16H20S (±0.7 kcal/mol)**

isomer	relative enthalpy (kcal/mol)
C=C[C@H](S/C=C\Cc1ccccc1)C1CCC1	55.6
C(=C/[C@H]1C[C@@H]2CC[C@H]2CCS1)/c1ccccc1	36.6
CC(C)(C)C[C@H](S)c1cccc2ccccc12	0.0

**C9H13FO (±0.2 kcal/mol)**

isomer	relative enthalpy (kcal/mol)
O=C[C@H](/C=C\CF)C1CCC1	1.2
O=C[C@H](/C=C/CF)C1CCC1	0.0

**C10H11FO (±0.2 kcal/mol)**

isomer	relative enthalpy (kcal/mol)
F/C=C\OCCc1ccccc1	0.2
F/C=C/OCCc1ccccc1	0.0

**C10H12O2S (±0.2 kcal/mol)**

isomer	relative enthalpy (kcal/mol)
C#CC/C=C\S[C@H](C=C)C(=O)OC	0.2
C#CC/C=C/S[C@H](C=C)C(=O)OC	0.0

**C6H8O2Si (±0.19 kcal/mol)**

isomer	relative enthalpy (kcal/mol)
[SiH3][C@H]1O[C@H]1c1ccco1	0.8
[SiH3][C@H]1O[C@@H]1c1ccco1	0.0

**C14H16N4 (±0.3 kcal/mol)**

isomer	relative enthalpy (kcal/mol)
CN(c1cccc2cncnc12)[C@H]1C[C@H]2C[C@H]2N1	3.8
CN(c1cccc2cncnc12)[C@H]1C[C@@H]2C[C@@H]2N1	0.0